Calculated hydrogenation of the C=O bond with [H][H] by substituent (gas phase, 298.15 K, ±3 kJ/mol)

| substituent | molecule | product | reaction enthalpy (kJ/mol) |
| --- | --- | --- | --- |
| bromo | CC(C)(C)CC(=O)CBr | CC(C)(C)CC(O)CBr | -71.2 |
| carboxy | CC(C)(C)CC(=O)CC(=O)O | CC(C)(C)CC(O)CC(=O)O | -70.6 |
| fluoro | CC(C)(C)CC(=O)CF | CC(C)(C)CC(O)CF | -68.6 |
| dimethylamino | CN(C)CC(=O)CC(C)(C)C | CN(C)CC(O)CC(C)(C)C | -68.6 |
| trifluoromethyl | CC(C)(C)CC(=O)CC(F)(F)F | CC(C)(C)CC(O)CC(F)(F)F | -66.8 |
| vinyl | C=CCC(=O)CC(C)(C)C | C=CCC(O)CC(C)(C)C | -60.9 |
| aminomethyl | CC(C)(C)CC(=O)CCN | CC(C)(C)CC(O)CCN | -60.3 |
| phenyl | CC(C)(C)CC(=O)Cc1ccccc1 | CC(C)(C)CC(O)Cc1ccccc1 | -58.8 |
| cyclopropyl | CC(C)(C)CC(=O)CC1CC1 | CC(C)(C)CC(O)CC1CC1 | -57.2 |
| acetamido | CC(=O)NCC(=O)CC(C)(C)C | CC(=O)NCC(O)CC(C)(C)C | -55.6 |
| H | CC(=O)CC(C)(C)C | CC(O)CC(C)(C)C | -51.1 |
| methyl | CCC(=O)CC(C)(C)C | CCC(O)CC(C)(C)C | -50.3 |